# Bond dissociation enthalpy by substituent, computed (isolated molecules, 298.15 K, ±0.02 eV)

{"substituent": "isopropyl", "molecule": "CC(C)CNC(=O)NCCO", "product": "CC(C)C[N]C(=O)NCCO + [H]", "bond_dissociation_enthalpy_ev": 4.364}
{"substituent": "cyclopropyl", "molecule": "O=C(NCCO)NCC1CC1", "product": "O=C([N]CC1CC1)NCCO + [H]", "bond_dissociation_enthalpy_ev": 4.372}
{"substituent": "dimethylamino", "molecule": "CN(C)CNC(=O)NCCO", "product": "CN(C)C[N]C(=O)NCCO + [H]", "bond_dissociation_enthalpy_ev": 4.579}
{"substituent": "methylsulfonyl", "molecule": "CS(=O)(=O)CNC(=O)NCCO", "product": "CS(=O)(=O)C[N]C(=O)NCCO + [H]", "bond_dissociation_enthalpy_ev": 4.654}
{"substituent": "nitro", "molecule": "O=C(NCCO)NC[N+](=O)[O-]", "product": "O=C([N]C[N+](=O)[O-])NCCO + [H]", "bond_dissociation_enthalpy_ev": 4.734}
{"substituent": "ethyl", "molecule": "CCCNC(=O)NCCO", "product": "CCC[N]C(=O)NCCO + [H]", "bond_dissociation_enthalpy_ev": 4.402}
{"substituent": "ethynyl", "molecule": "C#CCNC(=O)NCCO", "product": "C#CC[N]C(=O)NCCO + [H]", "bond_dissociation_enthalpy_ev": 4.484}
{"substituent": "acetamido", "molecule": "CC(=O)NCNC(=O)NCCO", "product": "CC(=O)NC[N]C(=O)NCCO + [H]", "bond_dissociation_enthalpy_ev": 4.521}
{"substituent": "hydroxy", "molecule": "O=C(NCO)NCCO", "product": "O=C([N]CO)NCCO + [H]", "bond_dissociation_enthalpy_ev": 4.531}
{"substituent": "H", "molecule": "CNC(=O)NCCO", "product": "C[N]C(=O)NCCO + [H]", "bond_dissociation_enthalpy_ev": 4.391}
{"substituent": "mercapto", "molecule": "O=C(NCS)NCCO", "product": "O=C([N]CS)NCCO + [H]", "bond_dissociation_enthalpy_ev": 4.388}
{"substituent": "carbamoyl", "molecule": "NC(=O)CNC(=O)NCCO", "product": "NC(=O)C[N]C(=O)NCCO + [H]", "bond_dissociation_enthalpy_ev": 4.438}
{"substituent": "formyl", "molecule": "O=CCNC(=O)NCCO", "product": "O=CC[N]C(=O)NCCO + [H]", "bond_dissociation_enthalpy_ev": 4.597}
{"substituent": "methylthio", "molecule": "CSCNC(=O)NCCO", "product": "CSC[N]C(=O)NCCO + [H]", "bond_dissociation_enthalpy_ev": 4.398}
{"substituent": "methyl", "molecule": "CCNC(=O)NCCO", "product": "CC[N]C(=O)NCCO + [H]", "bond_dissociation_enthalpy_ev": 4.407}
{"substituent": "phenyl", "molecule": "O=C(NCCO)NCc1ccccc1", "product": "O=C([N]Cc1ccccc1)NCCO + [H]", "bond_dissociation_enthalpy_ev": 4.427}
{"substituent": "amino", "molecule": "NCNC(=O)NCCO", "product": "NC[N]C(=O)NCCO + [H]", "bond_dissociation_enthalpy_ev": 4.514}
{"substituent": "methoxy", "molecule": "COCNC(=O)NCCO", "product": "COC[N]C(=O)NCCO + [H]", "bond_dissociation_enthalpy_ev": 4.475}
{"substituent": "trifluoromethyl", "molecule": "O=C(NCCO)NCC(F)(F)F", "product": "O=C([N]CC(F)(F)F)NCCO + [H]", "bond_dissociation_enthalpy_ev": 4.475}
{"substituent": "cyano", "molecule": "N#CCNC(=O)NCCO", "product": "N#CC[N]C(=O)NCCO + [H]", "bond_dissociation_enthalpy_ev": 4.464}
{"substituent": "acetoxy", "molecule": "CC(=O)OCNC(=O)NCCO", "product": "CC(=O)OC[N]C(=O)NCCO + [H]", "bond_dissociation_enthalpy_ev": 4.586}
{"substituent": "tert-butyl", "molecule": "CC(C)(C)CNC(=O)NCCO", "product": "CC(C)(C)C[N]C(=O)NCCO + [H]", "bond_dissociation_enthalpy_ev": 4.402}
{"substituent": "vinyl", "molecule": "C=CCNC(=O)NCCO", "product": "C=CC[N]C(=O)NCCO + [H]", "bond_dissociation_enthalpy_ev": 4.431}
{"substituent": "hydroxymethyl", "molecule": "O=C(NCCO)NCCO", "product": "O=C([N]CCO)NCCO + [H]", "bond_dissociation_enthalpy_ev": 4.450}
{"substituent": "methoxycarbonyl", "molecule": "COC(=O)CNC(=O)NCCO", "product": "COC(=O)C[N]C(=O)NCCO + [H]", "bond_dissociation_enthalpy_ev": 4.383}
{"substituent": "carboxy", "molecule": "O=C(O)CNC(=O)NCCO", "product": "O=C(O)C[N]C(=O)NCCO + [H]", "bond_dissociation_enthalpy_ev": 4.502}
{"substituent": "fluoro", "molecule": "O=C(NCF)NCCO", "product": "O=C([N]CF)NCCO + [H]", "bond_dissociation_enthalpy_ev": 4.547}
{"substituent": "aminomethyl", "molecule": "NCCNC(=O)NCCO", "product": "NCC[N]C(=O)NCCO + [H]", "bond_dissociation_enthalpy_ev": 4.513}
{"substituent": "chloro", "molecule": "O=C(NCCl)NCCO", "product": "O=C([N]CCl)NCCO + [H]", "bond_dissociation_enthalpy_ev": 4.561}
{"substituent": "benzyl", "molecule": "O=C(NCCO)NCCc1ccccc1", "product": "O=C([N]CCc1ccccc1)NCCO + [H]", "bond_dissociation_enthalpy_ev": 4.441}
{"substituent": "acetyl", "molecule": "CC(=O)CNC(=O)NCCO", "product": "CC(=O)C[N]C(=O)NCCO + [H]", "bond_dissociation_enthalpy_ev": 4.486}
{"substituent": "bromo", "molecule": "O=C(NCBr)NCCO", "product": "O=C([N]CBr)NCCO + [H]", "bond_dissociation_enthalpy_ev": 4.536}